# Heats of reaction (computed, gas phase, 298.15 K, machine-learned potential, ±0.04 eV)

reaction: ΔH (eV)
CCOC(NN)Oc1c(C)nsc1Br + formic acid, O=CO → CCOC(NN)Oc1c(C(=O)O)nsc1Br + methane, C: -0.100
CCOC(NN)Oc1c(C(=O)O)nsc1Cl + hydrogen bromide, Br → CCOC(NN)Oc1c(C(=O)O)nsc1Br + hydrogen chloride, Cl: -0.013
CCOC(NN)Oc1cnsc1Br + carbon dioxide, O=C=O → CCOC(NN)Oc1c(C(=O)O)nsc1Br: 0.355
CC(Cl)OC(NN)Oc1c(C(=O)O)nsc1Br + hydrogen chloride, Cl → CCOC(NN)Oc1c(C(=O)O)nsc1Br + chlorine, ClCl: 1.476